Tautomers, calculated (isolated molecules, 298.15 K, ±0.3 to 0.8 kcal/mol)

tautomer A: tautomer B, ΔH (A to B) (kcal/mol), ΔG (A to B) (kcal/mol), B at equilibrium (%)
CC(=O)ONCCN: C=C(O)ONCCN, 25.0, 25.1, <1
O=[N+]([O-])CNCc1ccccc1: [O-][N+](O)=CNCc1ccccc1, 11.7, 11.1, <1
Fc1c[nH]c(C2CC2)n1: Fc1cnc(C2CC2)[nH]1, 5.2, 5.1, <1
OCCc1ncc[nH]1: OCC=C1NC=CN1, 26.5, 25.2, <1
C=CC1CC(=O)OC1=O: C=Cc1cc(O)oc1O, 31.3, 30.4, <1
C=CC1CC(=O)OC1=O: C=CC1C=C(O)OC1=O, 20.8, 20.6, <1
C=CC1CC(=O)OC1=O: C=CC1=C(O)OC(=O)C1, 14.2, 14.0, <1
N#CCCC(=O)OO[N+](=O)[O-]: N#CCC=C(O)OO[N+](=O)[O-], 22.8, 23.1, <1
C=CCc1ccc(SC)c2cnc(NC(C)=O)nc12: C=CCc1ccc(SC)c2cnc(NC(=C)O)nc12, 18.0, 18.2, <1
C=CCc1ccc(SC)c2cnc(NC(C)=O)nc12: C=CCc1ccc(SC)c2cnc(N=C(C)O)nc12, 10.3, 10.0, <1
C=CCc1ccc(SC)c2cnc(NC(C)=O)nc12: C=CCc1ccc(SC)c2c[nH]c(=NC(=C)O)nc12, 39.6, 39.6, <1
C=CCc1ccc(SC)c2cnc(NC(C)=O)nc12: C=CCc1ccc(SC)c2cnc(=NC(C)=O)[nH]c12, 9.1, 8.9, <1
CSc1c[nH]c(C2CC2)n1: CSc1cnc(C2CC2)[nH]1, 1.2, 1.2, 12
CP(C)c1cc(-c2ccc([N+](=O)[O-])cc2)n[nH]1: CP(C)c1cc(-c2ccc([N+](=O)[O-])cc2)[nH]n1, 3.1, 3.3, <1
Nc1cc(O)cc(Cl)n1: N=C1CC(=O)CC(Cl)=N1, 21.0, 20.2, <1
Nc1cc(O)cc(Cl)n1: N=C1CC(=O)C=C(Cl)N1, 15.6, 15.1, <1
Nc1cc(O)cc(Cl)n1: N=c1cc(O)cc(Cl)[nH]1, 16.6, 16.5, <1
Nc1cc(O)cc(Cl)n1: NC1=CC(=O)CC(Cl)=N1, 13.9, 12.9, <1
CC#CCC(N)=S: CC#CCC(=N)S, 9.4, 9.1, <1
CC#CCC(N)=S: CC#CC=C(N)S, 9.0, 8.7, <1
COc1cocc1OC(C)=O: C=C(O)Oc1cocc1OC, 28.3, 28.6, <1